Reaction enthalpies from bond strengths, calculated (gas phase, 298.15 K, bond dissociation enthalpies in kJ/mol, machine-learned potential, ±2 kJ/mol):

Cc1ccc(C(=O)CC=O)cc1 + ammonia (N) -> methylamine (CN) + O=CCC(=O)c1ccccc1; broken C-C in Cc1ccc(C(=O)CC=O)cc1 435, N-H in ammonia (N) 449; formed C-N in methylamine (CN) 352, C-H in O=CCC(=O)c1ccccc1 472; ΔH 884 - 824 = 60 kJ/mol